# Conformers of O=C1CC(=O)N(B(O)O)C(=O)N1 (calculated, isolated molecules, atoms numbered as in the SMILES, hydrogens last, from a machine-learned potential, ±0.1 kcal/mol)

conformer: shape, energy above the lowest (kcal/mol)
1: C4-N6-B7-O8 -177°; N6-B7-O8-H15 -1°; N6-B7-O9-H16 2°; hydrogen bond O8-H···O11 1.78 Å; hydrogen bond O9-H···O5 1.78 Å, 0.00
2: C4-N6-B7-O8 -179°; N6-B7-O8-H15 0°; N6-B7-O9-H16 0°; hydrogen bond O8-H···O11 1.78 Å; hydrogen bond O9-H···O5 1.77 Å, 0.08
3: C4-N6-B7-O8 166°; N6-B7-O8-H15 3°; N6-B7-O9-H16 -178°; hydrogen bond O8-H···O11 1.80 Å, 4.00